Calculated reaction energies (gas phase, 298.15 K, ±2 kJ/mol):

| reaction | reaction enthalpy (kJ/mol) | Gibbs energy of reaction (kJ/mol) | log10 K |
| --- | --- | --- | --- |
| NCC(CF)C1CO1 + C (methane) ⇌ CC1CO1 (methyloxirane) + NCCCF | 13.5 | 5.1 | -0.9 |
| NCC(CF)C1CO1 + O (water) ⇌ NCC(CF)C(O)CO | -98.3 | -46.8 | 8.2 |
| NCC(CF)C1CO1 + ClCl (chlorine) ⇌ NCC(Cl)(CF)C1CO1 + Cl (hydrogen chloride) | -129.7 | -123.8 | 21.7 |
| NCC(CF)C1CO1 + ClCl (chlorine) ⇌ NCC(CF)C1(Cl)CO1 + Cl (hydrogen chloride) | -133.5 | -126.6 | 22.2 |